**Bond dissociation enthalpy by substituent (computed, gas phase, 298.15 K, from a machine-learned potential, ±0.02 eV)**

substituent	molecule	product	bond dissociation enthalpy (eV)
ethynyl	C#CCc1cccc(C(=O)OO)c1	C#C[CH2] + O=C(OO)c1c[c]ccc1	3.975
formyl	O=CCc1cccc(C(=O)OO)c1	[CH2]C=O + O=C(OO)c1c[c]ccc1	4.145
acetamido	CC(=O)NCc1cccc(C(=O)OO)c1	[CH2]NC(C)=O + O=C(OO)c1c[c]ccc1	4.214
nitro	O=C(OO)c1cccc(C[N+](=O)[O-])c1	O=C(OO)c1c[c]ccc1 + [CH2][N+](=O)[O-]	4.421
acetoxy	CC(=O)OCc1cccc(C(=O)OO)c1	[CH2]OC(C)=O + O=C(OO)c1c[c]ccc1	4.441
fluoro	O=C(OO)c1cccc(CF)c1	O=C(OO)c1c[c]ccc1 + [CH2]F	4.498
H	Cc1cccc(C(=O)OO)c1	[CH3] + O=C(OO)c1c[c]ccc1	4.512
tert-butyl	CC(C)(C)Cc1cccc(C(=O)OO)c1	[CH2]C(C)(C)C + O=C(OO)c1c[c]ccc1	4.539

substituent	molecule	product	bond dissociation enthalpy (eV)
4-fluorophenyl	O=P(O)(O)Oc1cccc(-c2ccc(F)cc2)c1	O=[P](O)Oc1cccc(-c2ccc(F)cc2)c1 + [OH]	5.344
propynyl	CC#Cc1cccc(OP(=O)(O)O)c1	CC#Cc1cccc(O[P](=O)O)c1 + [OH]	5.345
mercapto	O=P(O)(O)Oc1cccc(S)c1	O=[P](O)Oc1cccc(S)c1 + [OH]	5.346
methoxycarbonyl	COC(=O)c1cccc(OP(=O)(O)O)c1	COC(=O)c1cccc(O[P](=O)O)c1 + [OH]	5.349
difluoromethyl	O=P(O)(O)Oc1cccc(C(F)F)c1	O=[P](O)Oc1cccc(C(F)F)c1 + [OH]	5.351
carboxy	O=C(O)c1cccc(OP(=O)(O)O)c1	O=C(O)c1cccc(O[P](=O)O)c1 + [OH]	5.359
methylthio	CSc1cccc(OP(=O)(O)O)c1	CSc1cccc(O[P](=O)O)c1 + [OH]	5.367
4-methylphenyl	Cc1ccc(-c2cccc(OP(=O)(O)O)c2)cc1	Cc1ccc(-c2cccc(O[P](=O)O)c2)cc1 + [OH]	5.412
2-furyl	O=P(O)(O)Oc1cccc(-c2ccco2)c1	O=[P](O)Oc1cccc(-c2ccco2)c1 + [OH]	5.415
2-oxopropyl	CC(=O)Cc1cccc(OP(=O)(O)O)c1	CC(=O)Cc1cccc(O[P](=O)O)c1 + [OH]	5.416
4-pyridyl	O=P(O)(O)Oc1cccc(-c2ccncc2)c1	O=[P](O)Oc1cccc(-c2ccncc2)c1 + [OH]	5.418
trifluoromethyl	O=P(O)(O)Oc1cccc(C(F)(F)F)c1	O=[P](O)Oc1cccc(C(F)(F)F)c1 + [OH]	5.422